Enthalpies of isomers, calculated (isolated molecules, 298.15 K):

C8H10O3 (±0.009 eV):

isomer	ΔH relative to the lowest isomer listed (eV)
COC(=O)/C(=C\C=O)C1CC1	0.000
COC(=O)/C(=C/C=O)C1CC1	0.006

C10H13NOS (±0.01 eV):

isomer	ΔH relative to the lowest isomer listed (eV)
O/N=C(\Cc1cccs1)C1CCC1	0.000
O/N=C(/Cc1cccs1)C1CCC1	0.012

C5H7NO3 (±0.018 eV):

isomer	ΔH relative to the lowest isomer listed (eV)
CC(=O)NC(=O)CC=O	0.000
CC(=O)O[C@H](O)CC#N	0.164
CC(=O)OC[C@H](O)C#N	0.653
NC(=O)C(=O)C[C@H]1CO1	1.320
C=C(C)C(=O)C[N+](=O)[O-]	3.780
C=CCCC(=O)[N+](=O)[O-]	3.943
O=C(CC1CC1)[N+](=O)[O-]	4.203
C#CC[C@H](O)C[N+](=O)[O-]	4.824

C6H9NO4 (±0.02 eV):

isomer	ΔH relative to the lowest isomer listed (eV)
O=C(O)N1CC[C@H](O)CC1=O	0.000
NC(=O)[C@H]1C[C@@H](CO)OC1=O	0.295
CC(=O)OCC(=O)NCC=O	0.906
CO/C=N/C(=O)CC(=O)OC	1.571
O=C(O)[C@H]1CCN(O)C(=O)C1	1.634

C5H12N2O (±0.008 eV):

isomer	ΔH relative to the lowest isomer listed (eV)
C/N=C(\CCN)OC	0.000
C/N=C(/CCN)OC	0.107

C6H6O2 (±0.008 eV):

isomer	ΔH relative to the lowest isomer listed (eV)
O=CC1=C[C@H]1[C@@H]1CO1	0.000
O=CC1=C[C@H]1[C@H]1CO1	0.026